Car of single atoms of B and N, B12N14, computed

Start (Å):
B -5.03 0.07 0.03
N -3.60 -0.10 -0.05
B -2.07 -0.03 -0.05
B -0.57 -0.02 0.03
N 0.90 -0.06 -0.01
B 2.36 -0.02 0.02
N 3.94 0.02 -0.04
B 5.18 0.35 -0.01
N 5.08 1.74 -0.01
B 3.82 2.04 -0.02
N 2.39 2.21 0.03
B 1.75 3.57 -0.01
N 0.66 4.09 0.08
N -0.85 4.18 0.02
N -2.31 3.73 -0.05
N -2.85 2.44 -0.06
B -4.18 1.97 0.06
B -5.15 1.49 0.04
B -1.59 -1.48 -0.05
N -4.49 -1.49 0.00
N -3.67 -2.69 0.12
N -2.34 -2.86 -0.07
B 4.44 -1.48 0.02
B 1.66 -1.52 0.04
N 2.37 -2.72 -0.04
N 3.83 -2.82 -0.07

Relaxed: B12N14
Energy released: 2971 kJ/mol, ±2%

Relaxed positions (Å):
B (-3.54, 2.21, -0.79); N (-3.26, 0.91, -0.62); B (-2.37, 0.03, -0.36); B (-1.21, -1.08, -0.04); N (0.10, -0.78, 0.47); B (1.11, 0.25, 0.74); N (2.14, -0.63, 1.28); B (3.58, -0.46, 1.03); N (4.08, 0.85, 0.80); B (2.95, 1.45, 0.58); N (1.56, 1.61, 0.39); B (1.02, 2.85, -0.05); N (0.75, 4.02, -0.40); N (0.91, 5.32, -0.70); N (-0.12, 6.00, -0.95); N (-1.28, 5.39, -0.91); B (-2.38, 4.78, -0.95); B (-3.59, 3.74, -0.96); B (-1.76, -2.53, -0.37); N (-3.55, -5.38, 0.26); N (-2.96, -4.54, -0.18); N (-2.33, -3.68, -0.83); B (3.93, -2.12, 0.77); B (1.25, -1.65, 0.77); N (1.68, -3.03, 0.47); N (2.98, -2.95, 0.47)

Heated to 2200 K, 1.5 ps at each temperature: B12N12 and N2


Heart of single atoms of S, S20

Start (Å):
S -0.05 2.03 -0.10
S 0.91 3.79 0.07
S 2.61 4.75 0.09
S 4.48 4.67 0.01
S 6.00 3.37 0.01
S 6.46 1.53 0.07
S 5.90 -0.41 -0.05
S 4.63 -1.93 -0.02
S 3.21 -3.22 -0.00
S 1.73 -4.63 -0.08
S 0.46 -5.99 -0.03
S -1.75 -4.62 -0.08
S -3.23 -3.19 -0.07
S -4.72 -1.83 -0.06
S -5.95 -0.45 0.07
S -6.56 1.62 0.02
S -6.05 3.30 0.08
S -4.48 4.76 -0.06
S -2.73 4.72 0.16
S -0.78 3.68 0.02

Relaxed: S5, S4, S3 and 4 S2
Energy released: 18.2 eV, ±2%


Snake of single atoms of C, C12

Start (Å):
C -0.00 0.02 -0.02
C 0.60 1.07 0.02
C 1.64 1.58 0.21
C 2.63 0.95 -0.04
C 3.17 -0.20 0.00
C 4.01 -1.23 -0.01
C 5.08 -1.74 -0.11
C 5.91 -0.72 -0.00
C 6.51 0.31 0.04
C 7.34 1.34 0.02
C 8.36 1.49 0.03
C 9.19 0.68 -0.08

Relaxed: C12
Energy released: 12.9 eV, ±2%


Spiral of single atoms of H, H28

Start (Å):
H (-0.70, -0.07, 0.04); H (-0.68, -0.86, -0.01); H (0.07, -1.39, 0.13); H (0.77, -1.11, -0.02); H (1.47, -0.45, -0.05); H (1.64, 0.28, 0.06); H (1.40, 1.09, -0.01); H (0.73, 1.77, -0.03); H (0.03, 2.00, -0.05); H (-0.89, 1.92, 0.00); H (-1.54, 1.49, -0.05); H (-2.08, 0.91, 0.06); H (-2.42, 0.17, -0.04); H (-2.36, -0.59, 0.10); H (-2.24, -1.57, -0.02); H (-1.76, -2.06, -0.04); H (-0.92, -2.59, 0.07); H (-0.11, -2.87, 0.03); H (0.74, -2.83, 0.06); H (1.53, -2.57, -0.11); H (2.26, -1.96, 0.01); H (2.84, -1.47, 0.05); H (3.19, -0.68, -0.01); H (3.22, 0.11, -0.01); H (3.16, 0.91, 0.04); H (2.90, 1.71, -0.07); H (2.40, 2.41, -0.01); H (1.88, 3.10, -0.09)

Relaxed: 14 H2
Energy released: 575 kcal/mol, ±2%

Relaxed positions (Å):
H (-1.80, 0.14, 0.27); H (-1.75, -0.60, 0.22); H (0.08, -2.87, 0.86); H (0.82, -2.82, 0.81); H (2.78, -0.44, 0.45); H (2.87, 0.30, 0.44); H (1.78, 2.85, 0.18); H (1.38, 3.48, 0.17); H (-1.17, 4.46, 0.15); H (-1.90, 4.58, 0.12); H (-4.33, 3.19, 0.06); H (-4.69, 2.55, -0.02); H (-5.83, 0.03, -0.19); H (-5.89, -0.71, -0.12); H (-4.49, -3.23, -0.38); H (-3.94, -3.72, -0.41); H (-1.79, -5.51, -0.22); H (-1.09, -5.74, -0.31); H (1.72, -5.95, -0.37); H (2.46, -5.95, -0.43); H (4.24, -3.67, -0.12); H (4.71, -3.09, -0.12); H (6.14, -0.72, -0.34); H (6.08, 0.02, -0.30); H (5.50, 2.66, -0.16); H (5.24, 3.35, -0.14); H (3.87, 5.78, -0.02); H (3.53, 6.44, -0.05)